**Calculated electron affinities of radicals (gas phase, 298.15 K, machine-learned potential, ±0.5 kcal/mol)**

radical: anion; electron affinity (kcal/mol)
C=C[C](C=O)SC=CC(C)(C)C: C=C[C-](C=O)SC=CC(C)(C)C; 50.2